Heats of reaction, calculated (gas phase, 298.15 K, from a machine-learned potential, ±0.7 kcal/mol)

reaction: heat of reaction (kcal/mol) | ΔG (kcal/mol) | log10 K
O=C(CF)C(O)Oc1ccccc1 + C (methane) -> CC(=O)CF + OCOc1ccccc1: 3.2 | 0.2 | -0.1
O=C(CF)C(O)Oc1ccccc1 + NO (hydroxylamine) -> ON=C(CF)C(O)Oc1ccccc1 + O (water): -11.6 | -10.1 | 7.4
O=C(CF)C(O)Oc1ccccc1 + O[N+](=O)[O-] (nitric acid) -> O=C(CF)C(O)Oc1cccc([N+](=O)[O-])c1 + O (water): -30.1 | -28.5 | 20.9
O=C(CF)C(O)Oc1ccccc1 -> O=C(CF)C(=O)Oc1ccccc1 + [H][H] (hydrogen): 12.5 | 3.4 | -2.5
O=C(CF)C(O)Oc1ccccc1 + [H][H] (hydrogen) -> OC(CF)C(O)Oc1ccccc1: -21.2 | -11.8 | 8.6
O=C(CF)C(O)Oc1ccccc1 + CO (methanol) -> COC(O)(CF)C(O)Oc1ccccc1: -13.1 | 0.5 | -0.4
O=C(CF)C(O)Oc1ccccc1 + O[N+](=O)[O-] (nitric acid) -> O=C(CF)C(O)Oc1ccc([N+](=O)[O-])cc1 + O (water): -31.0 | -29.4 | 21.6
O=C(CF)C(O)Oc1ccccc1 + ClCl (chlorine) -> O=C(CF)C(O)Oc1ccccc1Cl + Cl (hydrogen chloride): -28.2 | -27.4 | 20.1
O=C(CO)C(O)B(O)O + ClCl (chlorine) -> O=C(CO)C(O)(Cl)B(O)O + Cl (hydrogen chloride): -29.3 | -28.4 | 20.9
O=C(CO)C(O)B(O)O + CN (methylamine) -> CN=C(CO)C(O)B(O)O + O (water): -1.3 | 0.7 | -0.5
O=C(CO)C(O)B(O)O + C (methane) -> CC(=O)C(O)B(O)O + CO (methanol): 5.1 | 2.8 | -2.0
O=C(CO)C(O)B(O)O -> O=C(CO)C(=O)B(O)O + [H][H] (hydrogen): 26.9 | 18.0 | -13.2
O=C(CO)C(O)B(O)O + O (water) -> OCC(O)(O)C(O)B(O)O: -6.0 | 6.5 | -4.8
O=C(CO)C(O)B(O)O -> O=CC(=O)C(O)B(O)O + [H][H] (hydrogen): 25.0 | 16.9 | -12.4
O=C(CO)C(O)B(O)O + CO (methanol) -> COC(O)(CO)C(O)B(O)O: -8.1 | 5.9 | -4.3
O=C(CO)C(O)B(O)O + C#N (hydrogen cyanide) -> N#CC(O)(CO)C(O)B(O)O: -8.1 | 3.7 | -2.7